Proton affinities, computed (isolated molecules, 298.15 K, machine-learned potential, ±0.5 kcal/mol)

C=CNC(=O)NC#CC:

| ion formed | atom | proton affinity (kcal/mol) |
| --- | --- | --- |
| C=CNC(=[OH+])NC#CC | O | 209.2 |

Oc1cccc(OCBr)c1:

| ion formed | atom | proton affinity (kcal/mol) |
| --- | --- | --- |
| Oc1cccc([OH+]CBr)c1 | O | 180.7 |
| [OH2+]c1cccc(OCBr)c1 | O | 177.0 |

NC1CCC(O)CC1:

| ion formed | atom | proton affinity (kcal/mol) |
| --- | --- | --- |
| [NH3+]C1CCC(O)CC1 | N | 227.7 |
| NC1CCC([OH2+])CC1 | O | 195.5 |

COC(=O)COC(=O)c1cccc(CN)c1:

| ion formed | atom | proton affinity (kcal/mol) |
| --- | --- | --- |
| COC(=O)COC(=O)c1cccc(C[NH3+])c1 | N | 221.0 |
| COC(=O)COC(=[OH+])c1cccc(CN)c1 | O | 212.3 |
| COC(=O)C[OH+]C(=O)c1cccc(CN)c1 | O | 194.2 |

CS(=O)(=O)C=CC1CC1CCO:

| ion formed | atom | proton affinity (kcal/mol) |
| --- | --- | --- |
| CS(=O)(=[OH+])C=CC1CC1CCO | O | 211.2 |
| CS(=O)(=O)C=CC1CC1CC[OH2+] | O | 209.6 |

CC(=O)Oc1cc(Cl)c(C(N)=O)o1:

| ion formed | atom | proton affinity (kcal/mol) |
| --- | --- | --- |
| CC(=O)Oc1cc(Cl)c(C(N)=[OH+])o1 | O | 218.0 |
| CC(=[OH+])Oc1cc(Cl)c(C(N)=O)o1 | O | 192.5 |

CS(=O)(=O)CNC(=O)NC[N+](=O)[O-]:

| ion formed | atom | proton affinity (kcal/mol) |
| --- | --- | --- |
| CS(=O)(=O)CNC(=[OH+])NC[N+](=O)[O-] | O | 205.2 |

CC(=O)c1cnc(Cl)cn1:

| ion formed | atom | proton affinity (kcal/mol) |
| --- | --- | --- |
| CC(=O)c1cnc(Cl)c[nH+]1 | N | 206.6 |
| CC(=O)c1c[nH+]c(Cl)cn1 | N | 202.7 |
| CC(=[OH+])c1cnc(Cl)cn1 | O | 194.7 |

CC(=O)CC(=O)N(C)CC1CC1:

| ion formed | atom | proton affinity (kcal/mol) |
| --- | --- | --- |
| CC(=O)CC(=[OH+])N(C)CC1CC1 | O | 226.5 |

CP(C)CC(=O)Nc1ccncc1S(C)(=O)=O:

| ion formed | atom | proton affinity (kcal/mol) |
| --- | --- | --- |
| C[PH+](C)CC(=O)Nc1ccncc1S(C)(=O)=O | P | 226.5 |
| CP(C)CC(=O)Nc1cc[nH+]cc1S(C)(=O)=O | N | 226.3 |
| CP(C)CC(=[OH+])Nc1ccncc1S(C)(=O)=O | O | 210.8 |

[C-]#[N+]CCOC:

| ion formed | atom | proton affinity (kcal/mol) |
| --- | --- | --- |
| [C-]#[N+]CC[OH+]C | O | 186.1 |